# Calculated proton affinities (isolated molecules, 298.15 K, machine-learned potential, ±2 kJ/mol)

## CC#CCSSCc1ccc(Cl)cc1

ion formed                atom  proton affinity (kJ/mol)
CC#CC[SH+]SCc1ccc(Cl)cc1  S     828.5
CC#CCS[SH+]Cc1ccc(Cl)cc1  S     825.9

## CC(=O)CCSSCN(C)C

ion formed            atom  proton affinity (kJ/mol)
CC(=O)CCSSC[NH+](C)C  N     995.7

## CC(=O)CCSSCc1ccc(Cl)cc1

ion formed                   atom  proton affinity (kJ/mol)
CC(=[OH+])CCSSCc1ccc(Cl)cc1  O     869.5
CC(=O)CCS[SH+]Cc1ccc(Cl)cc1  S     848.0
CC(=O)CC[SH+]SCc1ccc(Cl)cc1  S     844.2